# Calculated bond strengths (isolated molecules, 298.15 K, machine-learned potential, ±0.02 eV)

## C=CC=C(C=O)N(C)C

bond  radicals formed             bond dissociation enthalpy (eV)
C-C   [CH]=C + [CH]=C(C=O)N(C)C   4.973
C-H   [CH]=CC=C(C=O)N(C)C + [H]   4.838
C-H   C=C[C]=C(C=O)N(C)C + [H]    4.363
C-N   C=CC=[C]C=O + C[N]C         4.035
C-H   C=[C]C=C(C=O)N(C)C + [H]    3.995
C-H   [CH2]N(C)C(C=O)=CC=C + [H]  3.869
C-H   C=CC=C([C]=O)N(C)C + [H]    3.853
C-C   C=CC=[C]N(C)C + [CH]=O      3.821
C-N   C=CC=C(C=O)[N]C + [CH3]     2.703

## C=CC=C(C=O)OC

bond  radicals formed          bond dissociation enthalpy (eV)
C-C   [CH]=C + [CH]=C(C=O)OC   5.074
C-H   [CH]=CC=C(C=O)OC + [H]   4.846
C-H   C=C[C]=C(C=O)OC + [H]    4.483
C-O   C=CC=[C]C=O + C[O]       4.351
C-H   [CH2]OC(C=O)=CC=C + [H]  4.258
C-H   C=[C]C=C(C=O)OC + [H]    4.159
C-C   C=CC=[C]OC + [CH]=O      4.099
C-H   C=CC=C([C]=O)OC + [H]    3.922
C-O   C=CC=C([O])C=O + [CH3]   2.392

## C=CC=C(C=O)OC(C)=O

bond  radicals formed               bond dissociation enthalpy (eV)
C-C   [CH]=C + [CH]=C(C=O)OC(C)=O   5.230
C-H   [CH]=CC=C(C=O)OC(C)=O + [H]   4.857
C-H   C=C[C]=C(C=O)OC(C)=O + [H]    4.580
C-O   C=CC=[C]C=O + CC([O])=O       4.374
C-C   C=CC=[C]OC(C)=O + [CH]=O      4.287
C-H   [CH2]C(=O)OC(C=O)=CC=C + [H]  4.284
C-H   C=[C]C=C(C=O)OC(C)=O + [H]    4.252
C-C   C=CC=C(C=O)O[C]=O + [CH3]     4.113
C-H   C=CC=C([C]=O)OC(C)=O + [H]    3.975
C-O   C=CC=C([O])C=O + C[C]=O       2.976

## C=CC=C(C=O)Oc1ccccc1

bond  radicals formed                bond dissociation enthalpy (eV)
C-C   [CH]=C + [CH]=C(C=O)Oc1ccccc1  5.214
C-H   C=CC=C(C=O)Oc1cc[c]cc1 + [H]   4.926
C-H   C=CC=C(C=O)Oc1[c]cccc1 + [H]   4.924
C-H   C=CC=C(C=O)Oc1c[c]ccc1 + [H]   4.885
C-H   [CH]=CC=C(C=O)Oc1ccccc1 + [H]  4.850
C-H   C=C[C]=C(C=O)Oc1ccccc1 + [H]   4.594
C-H   C=[C]C=C(C=O)Oc1ccccc1 + [H]   4.267
C-C   C=CC=[C]Oc1ccccc1 + [CH]=O     4.120
C-H   C=CC=C([C]=O)Oc1ccccc1 + [H]   3.924
C-O   C=CC=[C]C=O + [O]c1ccccc1      3.495
C-O   C=CC=C([O])C=O + [c]1ccccc1    3.124

## C=CC=C(C=O)P(C)C

bond  radicals formed             bond dissociation enthalpy (eV)
C-C   [CH]=C + [CH]=C(C=O)P(C)C   5.034
C-H   [CH]=CC=C(C=O)P(C)C + [H]   4.840
C-H   C=C[C]=C(C=O)P(C)C + [H]    4.403
C-H   [CH2]P(C)C(C=O)=CC=C + [H]  4.301
C-H   C=[C]C=C(C=O)P(C)C + [H]    4.220
C-C   C=CC=[C]P(C)C + [CH]=O      3.855
C-H   C=CC=C([C]=O)P(C)C + [H]    3.844
C-P   C=CC=[C]C=O + C[P]C         3.756
C-P   C=CC=C(C=O)[P]C + [CH3]     3.103

## C=CC=C(C=O)S(C)(=O)=O

bond  radicals formed                  bond dissociation enthalpy (eV)
C-C   [CH]=C + [CH]=C(C=O)S(C)(=O)=O   5.046
C-H   [CH]=CC=C(C=O)S(C)(=O)=O + [H]   4.861
C-H   [CH2]S(=O)(=O)C(C=O)=CC=C + [H]  4.510
C-H   C=C[C]=C(C=O)S(C)(=O)=O + [H]    4.399
C-H   C=[C]C=C(C=O)S(C)(=O)=O + [H]    4.234
C-C   C=CC=[C]S(C)(=O)=O + [CH]=O      4.113
C-H   C=CC=C([C]=O)S(C)(=O)=O + [H]    3.842
C-S   C=CC=[C]C=O + C[S](=O)=O         3.438
C-S   C=CC=C(C=O)[S](=O)=O + [CH3]     3.128

## C=CC=C(C=O)SC

bond  radicals formed          bond dissociation enthalpy (eV)
C-C   [CH]=C + [CH]=C(C=O)SC   5.100
C-H   [CH]=CC=C(C=O)SC + [H]   4.845
C-H   C=C[C]=C(C=O)SC + [H]    4.496
C-H   [CH2]SC(C=O)=CC=C + [H]  4.142
C-H   C=[C]C=C(C=O)SC + [H]    4.089
C-C   C=CC=[C]SC + [CH]=O      3.904
C-H   C=CC=C([C]=O)SC + [H]    3.887
C-S   C=CC=[C]C=O + C[S]       3.785
C-S   C=CC=C([S])C=O + [CH3]   2.835

## C=CC=C(C=O)c1ccc(C)cc1

bond  radicals formed                   bond dissociation enthalpy (eV)
C-C   [CH]=C + [CH]=C(C=O)c1ccc(C)cc1   5.131
C-C   C=CC=[C]C=O + Cc1cc[c]cc1         5.114
C-H   C=CC=C(C=O)c1c[c]c(C)cc1 + [H]    4.880
C-H   C=CC=C(C=O)c1[c]cc(C)cc1 + [H]    4.872
C-H   [CH]=CC=C(C=O)c1ccc(C)cc1 + [H]   4.851
C-C   C=CC=C(C=O)c1cc[c]cc1 + [CH3]     4.488
C-H   C=C[C]=C(C=O)c1ccc(C)cc1 + [H]    4.461
C-H   C=[C]C=C(C=O)c1ccc(C)cc1 + [H]    4.129
C-C   C=CC=[C]c1ccc(C)cc1 + [CH]=O      3.921
C-H   C=CC=C([C]=O)c1ccc(C)cc1 + [H]    3.915
C-H   [CH2]c1ccc(C(C=O)=CC=C)cc1 + [H]  3.860